Conformers (calculated, gas phase, atoms numbered as in the SMILES, hydrogens last, ±0.4 kJ/mol)

NC(=O)CSSC[N+](=O)[O-]

conformer: shape | relative energy (kJ/mol)
1: H11-N1-C2-O3 8°; N1-C2-C4-S5 101°; C2-C4-S5-S6 -63°; C4-S5-S6-C7 -86°; S5-S6-C7-N8 70°; hydrogen bond N1-H···O9 2.19 Å | 0.0
2: H11-N1-C2-O3 168°; N1-C2-C4-S5 110°; C2-C4-S5-S6 -53°; C4-S5-S6-C7 -87°; S5-S6-C7-N8 97°; hydrogen bond N1-H···O10 2.18 Å | 1.0
3: H11-N1-C2-O3 159°; N1-C2-C4-S5 75°; C2-C4-S5-S6 73°; C4-S5-S6-C7 -80°; S5-S6-C7-N8 -58° | 2.8
4: H11-N1-C2-O3 170°; N1-C2-C4-S5 95°; C2-C4-S5-S6 -153°; C4-S5-S6-C7 90°; S5-S6-C7-N8 -76°; hydrogen bond N1-H···O9 2.15 Å | 3.3
5: H11-N1-C2-O3 178°; N1-C2-C4-S5 179°; C2-C4-S5-S6 -72°; C4-S5-S6-C7 97°; S5-S6-C7-N8 80° | 6.4

16
NC(=O)CSSC[N+](=O)[O-] conformer 1, 0.0 kJ/mol
N 1.7433 -1.1686 0.7585
C 1.7218 0.0413 1.3685
O 2.2445 0.2665 2.4410
C 1.0024 1.1260 0.5882
S -0.6813 1.4257 1.2137
S -1.6371 -0.3406 0.9060
C -2.2082 -0.1677 -0.7822
N -1.0769 -0.2037 -1.7762
O -0.2659 -1.1148 -1.6870
O -1.0496 0.6847 -2.6070
H 2.1180 -1.9406 1.2804
H 1.1589 -1.3573 -0.0372
H 0.9801 0.9356 -0.4822
H 1.5120 2.0698 0.7760
H -2.7245 0.7700 -0.9510
H -2.8374 -1.0263 -1.0096

16
NC(=O)CSSC[N+](=O)[O-] conformer 2, 1.0 kJ/mol
N -0.6738 -0.8155 1.9043
C -1.7599 -0.4956 1.1583
O -2.7847 -1.1455 1.1466
C -1.6046 0.7788 0.3477
S -1.4975 0.4530 -1.4347
S -0.0088 -0.9077 -1.6387
C 1.4892 0.0766 -1.7736
N 2.2123 0.2016 -0.4617
O 3.3539 -0.2154 -0.4129
O 1.6077 0.7178 0.4696
H 0.2067 -0.3573 1.7494
H -0.6872 -1.6978 2.3840
H -0.7560 1.3791 0.6609
H -2.5259 1.3529 0.4427
H 2.1847 -0.4103 -2.4489
H 1.2440 1.0852 -2.0930

16
NC(=O)CSSC[N+](=O)[O-] conformer 3, 2.8 kJ/mol
N 0.1047 -1.6631 -1.4565
C -0.5792 -0.4889 -1.4620
O -0.2128 0.4931 -2.0802
C -1.8505 -0.4748 -0.6384
S -1.4856 -0.3937 1.1401
S -0.8442 1.5104 1.4147
C 0.8779 1.4936 0.8720
N 1.6844 0.5020 1.6408
O 1.9589 -0.5413 1.0634
O 1.9899 0.7838 2.7856
H -0.0552 -2.3093 -0.7039
H 1.0456 -1.6233 -1.8097
H -2.4174 -1.3982 -0.7642
H -2.4544 0.3795 -0.9273
H 1.2693 2.4804 1.1056
H 0.9685 1.2498 -0.1799

16
NC(=O)CSSC[N+](=O)[O-] conformer 4, 3.3 kJ/mol
N -0.3849 2.3591 -0.1885
C -0.2969 2.0123 1.1171
O -0.0614 2.7997 2.0123
C -0.5137 0.5367 1.4032
S 1.1354 -0.2547 1.4493
S 0.7455 -2.1667 0.8993
C 0.9310 -2.1231 -0.8933
N -0.2522 -1.4736 -1.5340
O -0.1515 -0.2796 -1.7968
O -1.2440 -2.1533 -1.7134
H -0.4300 1.6590 -0.9072
H -0.1421 3.3013 -0.4352
H -0.9829 0.4349 2.3763
H -1.1106 0.0534 0.6353
H 0.9523 -3.1518 -1.2412
H 1.8060 -1.5534 -1.1833

NC(=O)CSSCc1ccc([N+](=O)[O-])cc1

1: H17-N1-C2-O3 10°; N1-C2-C4-S5 49°; C2-C4-S5-S6 49°; C4-S5-S6-C7 87°; S5-S6-C7-C8 -58° | 0.0
2: H17-N1-C2-O3 173°; N1-C2-C4-S5 93°; C2-C4-S5-S6 89°; C4-S5-S6-C7 -83°; S5-S6-C7-C8 -49° | 2.8
3: H17-N1-C2-O3 175°; N1-C2-C4-S5 118°; C2-C4-S5-S6 -62°; C4-S5-S6-C7 89°; S5-S6-C7-C8 57° | 3.1
4: H17-N1-C2-O3 -12°; N1-C2-C4-S5 -100°; C2-C4-S5-S6 75°; C4-S5-S6-C7 -109°; S5-S6-C7-C8 78° | 6.8
5: H17-N1-C2-O3 -167°; N1-C2-C4-S5 -39°; C2-C4-S5-S6 -59°; C4-S5-S6-C7 -84°; S5-S6-C7-C8 -65° | 7.3

NCCSSCB(O)O

1: H10-N1-C2-C3 -169°; N1-C2-C3-S4 178°; C2-C3-S4-S5 -69°; C3-S4-S5-C6 -85°; S4-S5-C6-B7 -65° | 0.0
2: H10-N1-C2-C3 -69°; N1-C2-C3-S4 179°; C2-C3-S4-S5 -177°; C3-S4-S5-C6 -84°; S4-S5-C6-B7 -65° | 5.1
3: H10-N1-C2-C3 59°; N1-C2-C3-S4 -180°; C2-C3-S4-S5 -179°; C3-S4-S5-C6 84°; S4-S5-C6-B7 -158° | 19.5
4: H10-N1-C2-C3 73°; N1-C2-C3-S4 178°; C2-C3-S4-S5 -69°; C3-S4-S5-C6 -84°; S4-S5-C6-B7 -175° | 24.2

19
NCCSSCB(O)O conformer 1, 0.0 kJ/mol
N -3.3883 0.8721 -1.0102
C -2.0133 1.3544 -0.9087
C -1.3642 0.7629 0.3279
S 0.3667 1.2587 0.5317
S 1.2859 0.2808 -1.0010
C 1.5851 -1.3580 -0.2819
B 2.5981 -1.3466 0.9343
O 3.4936 -0.3461 1.1403
O 2.5908 -2.4169 1.7721
H -3.7763 1.0999 -1.9149
H -3.9750 1.3230 -0.3206
H -1.4676 1.0105 -1.7868
H -1.9212 2.4448 -0.8721
H -1.4368 -0.3234 0.3167
H -1.8549 1.1215 1.2360
H 0.6356 -1.8264 -0.0272
H 2.0111 -1.9453 -1.1019
H 3.3728 0.3697 0.5092
H 3.2580 -2.3358 2.4572

19
NCCSSCB(O)O conformer 2, 5.1 kJ/mol
N 1.3921 -0.9866 3.2973
C 0.4821 -1.3677 2.2207
C 0.9623 -0.7356 0.9253
S -0.1532 -1.2300 -0.4198
S 0.7252 -0.3582 -2.0346
C 0.0668 1.3312 -1.9716
B -1.4994 1.4112 -2.1857
O -2.2024 0.4474 -2.8358
O -2.1434 2.5225 -1.7411
H 2.2890 -1.4375 3.1718
H 1.0329 -1.2982 4.1892
H 0.3879 -2.4505 2.0815
H -0.5090 -0.9841 2.4630
H 1.9666 -1.0773 0.6765
H 0.9690 0.3481 1.0206
H 0.3893 1.8206 -1.0540
H 0.5677 1.8495 -2.7960
H -1.6432 -0.3028 -3.0596
H -3.0804 2.4979 -1.9477

19
NCCSSCB(O)O conformer 3, 19.5 kJ/mol
N -2.8553 1.8373 1.8198
C -1.4458 2.0731 1.5430
C -0.6611 0.8182 1.1690
S 1.0746 1.2645 0.8660
S 1.8987 -0.5244 0.3629
C 1.5512 -0.6917 -1.4083
B 1.6122 -2.2195 -1.8531
O 1.9165 -2.5839 -3.1272
O 1.3117 -3.2311 -1.0026
H -2.9644 1.1820 2.5821
H -3.3152 1.4336 1.0144
H -1.3732 2.8022 0.7357
H -0.9974 2.5322 2.4243
H -1.0745 0.3694 0.2648
H -0.6951 0.0861 1.9750
H 0.5329 -0.3365 -1.5855
H 2.2278 -0.0518 -1.9736
H 2.1365 -1.8435 -3.6909
H 1.1200 -2.9162 -0.1159

19
NCCSSCB(O)O conformer 4, 24.2 kJ/mol
N -2.3236 1.2002 2.4217
C -1.8519 1.4873 1.0685
C -0.3523 1.7116 1.0940
S 0.3510 2.0168 -0.5485
S 0.1486 0.2103 -1.4578
C 1.6248 -0.6967 -0.9030
B 1.6508 -2.0903 -1.6444
O 2.5546 -2.2566 -2.6511
O 0.7603 -3.0407 -1.2406
H -2.3088 2.0389 2.9871
H -3.2825 0.8820 2.4007
H -2.0621 0.6199 0.4435
H -2.3320 2.3533 0.6012
H -0.1013 2.6066 1.6689
H 0.1523 0.8648 1.5568
H 1.5591 -0.8351 0.1757
H 2.5022 -0.1033 -1.1478
H 2.5255 -3.1048 -3.0958
H 0.7853 -3.8642 -1.7291

NCCSSCC(=O)O

1: H10-N1-C2-C3 -177°; N1-C2-C3-S4 -82°; C2-C3-S4-S5 139°; C3-S4-S5-C6 -90°; S4-S5-C6-C7 44°; hydrogen bond O9-H···N1 1.79 Å | 0.0
2: H10-N1-C2-C3 60°; N1-C2-C3-S4 61°; C2-C3-S4-S5 63°; C3-S4-S5-C6 94°; S4-S5-C6-C7 -78° | 5.3
3: H10-N1-C2-C3 -170°; N1-C2-C3-S4 -61°; C2-C3-S4-S5 -78°; C3-S4-S5-C6 107°; S4-S5-C6-C7 -76° | 5.8
4: H10-N1-C2-C3 -60°; N1-C2-C3-S4 179°; C2-C3-S4-S5 -64°; C3-S4-S5-C6 -85°; S4-S5-C6-C7 92° | 7.1
5: H10-N1-C2-C3 65°; N1-C2-C3-S4 -63°; C2-C3-S4-S5 -65°; C3-S4-S5-C6 -77°; S4-S5-C6-C7 -44° | 7.6

18
NCCSSCC(=O)O conformer 1, 0.0 kJ/mol
N 1.0916 0.7154 -1.3849
C 1.8598 -0.3790 -0.7756
C 0.9887 -1.3155 0.0539
S 0.6597 -0.6663 1.7352
S -1.2902 -1.1082 2.0802
C -2.2189 0.3549 1.4770
C -1.6250 0.7547 0.1570
O -1.8080 0.1432 -0.8719
O -0.7843 1.7759 0.2823
H 1.7039 1.2813 -1.9582
H 0.3795 0.3300 -1.9966
H 2.6374 0.0597 -0.1489
H 2.3630 -0.9868 -1.5336
H 0.0286 -1.4911 -0.4285
H 1.4992 -2.2696 0.1711
H -3.2390 -0.0011 1.3517
H -2.1628 1.1598 2.2020
H -0.0833 1.6428 -0.4121

18
NCCSSCC(=O)O conformer 2, 5.3 kJ/mol
N 2.1207 -2.2948 1.1910
C 1.7769 -1.3367 0.1529
C 0.3428 -1.3858 -0.3600
S -0.9011 -1.0651 0.9273
S -0.5121 0.8348 1.5369
C -1.6155 1.8331 0.5230
C -1.1646 2.0640 -0.8984
O -0.1895 1.6122 -1.4328
O -2.0352 2.8786 -1.5275
H 1.9862 -3.2406 0.8572
H 1.5029 -2.1785 1.9844
H 2.4430 -1.4948 -0.6968
H 1.9801 -0.3326 0.5254
H 0.1935 -0.6842 -1.1767
H 0.0897 -2.3932 -0.7018
H -2.6101 1.3899 0.5071
H -1.7023 2.8025 1.0167
H -1.7051 2.9911 -2.4279

18
NCCSSCC(=O)O conformer 3, 5.8 kJ/mol
N 1.6830 0.1829 -1.4910
C 1.4072 0.9375 -0.2774
C 1.8650 0.1675 0.9428
S 1.0633 -1.4438 1.2006
S -0.7474 -0.9587 1.9928
C -1.9274 -1.2632 0.6389
C -1.9083 -0.2018 -0.4176
O -1.4050 -0.3221 -1.5052
O -2.5165 0.9289 -0.0134
H 1.5290 0.7686 -2.3006
H 1.0166 -0.5756 -1.5709
H 0.3538 1.2166 -0.1517
H 1.9808 1.8657 -0.3117
H 2.9187 -0.0960 0.8367
H 1.7372 0.7475 1.8550
H -1.7104 -2.2247 0.1858
H -2.8997 -1.2864 1.1293
H -2.4398 1.5572 -0.7423

18
NCCSSCC(=O)O conformer 4, 7.1 kJ/mol
N 1.5693 -0.7664 2.4787
C 1.7368 -0.0817 1.2034
C 1.2766 -0.8881 -0.0031
S 1.4741 -0.0154 -1.5834
S 0.2227 1.5774 -1.4467
C -1.3861 0.9050 -1.9866
C -2.1571 0.4014 -0.8014
O -2.0771 -0.7054 -0.3343
O -2.9435 1.3611 -0.2797
H 0.5944 -0.9868 2.6349
H 2.0709 -1.6451 2.4803
H 2.7875 0.1822 1.0836
H 1.1779 0.8529 1.2423
H 0.2395 -1.2038 0.0964
H 1.8953 -1.7805 -0.1299
H -1.1980 0.0939 -2.6831
H -1.9170 1.7207 -2.4717
H -3.3660 0.9788 0.5002

NCCSSCC(F)(F)F

1: H11-N1-C2-C3 -64°; N1-C2-C3-S4 63°; C2-C3-S4-S5 64°; C3-S4-S5-C6 95°; S4-S5-C6-C7 -93° | 0.0
2: H11-N1-C2-C3 178°; N1-C2-C3-S4 -68°; C2-C3-S4-S5 94°; C3-S4-S5-C6 -94°; S4-S5-C6-C7 -84° | 3.5
3: H11-N1-C2-C3 172°; N1-C2-C3-S4 179°; C2-C3-S4-S5 -69°; C3-S4-S5-C6 -96°; S4-S5-C6-C7 93° | 4.0
4: H11-N1-C2-C3 -168°; N1-C2-C3-S4 -178°; C2-C3-S4-S5 -63°; C3-S4-S5-C6 -96°; S4-S5-C6-C7 93° | 5.2
5: H11-N1-C2-C3 58°; N1-C2-C3-S4 -61°; C2-C3-S4-S5 -67°; C3-S4-S5-C6 -87°; S4-S5-C6-C7 180° | 9.2

18
NCCSSCC(F)(F)F conformer 1, 0.0 kJ/mol
N -1.8990 -1.6292 2.0717
C -0.7875 -1.6945 1.1306
C -1.1572 -1.0045 -0.1662
S -1.4983 0.7710 0.0342
S 0.2718 1.5597 0.6499
C 1.0451 2.1483 -0.8774
C 1.9706 1.1601 -1.5396
F 1.3317 0.0624 -1.9585
F 2.5426 1.7173 -2.6153
F 2.9516 0.7654 -0.7257
H -2.0778 -0.6648 2.3222
H -1.6673 -2.1174 2.9255
H 0.1458 -1.2605 1.5068
H -0.5894 -2.7438 0.9071
H -0.3898 -1.1321 -0.9239
H -2.1039 -1.3985 -0.5406
H 1.6377 3.0234 -0.6149
H 0.2734 2.4377 -1.5861

18
NCCSSCC(F)(F)F conformer 2, 3.5 kJ/mol
N 1.7130 0.5874 0.2136
C 1.8672 -0.5108 1.1633
C 1.1516 -1.7608 0.6861
S -0.6622 -1.6559 0.6683
S -1.1257 -1.0820 -1.2248
C -1.2493 0.7170 -1.1248
C -2.5952 1.2066 -0.6588
F -3.5799 0.8401 -1.4855
F -2.9112 0.7663 0.5594
F -2.6008 2.5487 -0.6109
H 2.1736 1.4166 0.5647
H 2.1668 0.3534 -0.6610
H 1.4400 -0.1963 2.1156
H 2.9152 -0.7771 1.3465
H 1.4779 -2.0524 -0.3124
H 1.3727 -2.5878 1.3625
H -0.4621 1.0850 -0.4699
H -1.0916 1.1019 -2.1320

18
NCCSSCC(F)(F)F conformer 3, 4.0 kJ/mol
N 2.9161 -1.2445 0.1436
C 1.7993 -1.1174 -0.7896
C 0.5111 -1.4505 -0.0614
S -0.9555 -1.3051 -1.1143
S -1.1258 0.6898 -1.4712
C -2.3122 1.2541 -0.2251
C -1.6917 1.7681 1.0486
F -0.8638 2.7916 0.8264
F -2.6453 2.1993 1.8843
F -0.9975 0.8264 1.6969
H 3.7960 -1.1605 -0.3466
H 2.8900 -0.4944 0.8222
H 1.7072 -0.1231 -1.2391
H 1.9444 -1.8303 -1.6006
H 0.3807 -0.8283 0.8208
H 0.5152 -2.4943 0.2571
H -2.8731 2.0754 -0.6691
H -2.9953 0.4437 0.0172

18
NCCSSCC(F)(F)F conformer 4, 5.2 kJ/mol
N 1.8830 2.4802 -0.3779
C 1.0742 1.5015 -1.0980
C 1.3836 0.1130 -0.5698
S 0.4806 -1.1950 -1.4400
S -1.4768 -0.8112 -1.0504
C -1.8616 -1.8742 0.3628
C -1.6885 -1.2216 1.7102
F -2.0525 -2.0711 2.6806
F -0.4217 -0.8704 1.9486
F -2.4394 -0.1260 1.8377
H 1.5560 3.4174 -0.5658
H 2.8458 2.4397 -0.6847
H 0.0243 1.7215 -0.9065
H 1.2174 1.5110 -2.1837
H 2.4302 -0.1440 -0.7531
H 1.2003 0.0536 0.4988
H -1.2457 -2.7690 0.3234
H -2.9093 -2.1555 0.2679

NCCSSCC1CCC1

1: H11-N1-C2-C3 -179°; N1-C2-C3-S4 -63°; C2-C3-S4-S5 -65°; C3-S4-S5-C6 -94°; S4-S5-C6-C7 67° | 0.0
2: H11-N1-C2-C3 178°; N1-C2-C3-S4 63°; C2-C3-S4-S5 68°; C3-S4-S5-C6 86°; S4-S5-C6-C7 69° | 0.7
3: H11-N1-C2-C3 -47°; N1-C2-C3-S4 58°; C2-C3-S4-S5 66°; C3-S4-S5-C6 -95°; S4-S5-C6-C7 -76° | 3.4
4: H11-N1-C2-C3 63°; N1-C2-C3-S4 -64°; C2-C3-S4-S5 -66°; C3-S4-S5-C6 -87°; S4-S5-C6-C7 -78° | 4.0
5: H11-N1-C2-C3 59°; N1-C2-C3-S4 -63°; C2-C3-S4-S5 -65°; C3-S4-S5-C6 95°; S4-S5-C6-C7 -178° | 4.2